Calculated electron affinities of radicals (gas phase, 298.15 K, from a machine-learned potential, ±0.5 kcal/mol)

| radical | anion | electron affinity (kcal/mol) |
| --- | --- | --- |
| [CH2]C(=O)OCCOC=O | [CH2-]C(=O)OCCOC=O | 48.9 |